Computed positions (Å), relaxed molecules. Atoms in the order of the SMILES, hydrogens last

CC(=O)/C=N\C[Si](C)(C)C

atom x y z
C1 2.443 -2.935 1.178
C2 1.738 -1.721 0.632
O3 2.042 -0.593 0.964
C4 0.631 -2.019 -0.339
N5 0.066 -1.235 -1.170
C6 0.393 0.163 -1.272
Si7 -0.891 1.199 -0.328
C8 -0.328 2.976 -0.429
C9 -2.549 0.983 -1.154
C10 -0.987 0.646 1.448
H11 2.838 -3.540 0.362
H12 1.732 -3.557 1.725
H13 3.247 -2.627 1.839
H14 0.301 -3.057 -0.350
H15 1.389 0.428 -0.912
H16 0.290 0.446 -2.322
H17 0.628 3.111 0.077
H18 -1.054 3.637 0.044
H19 -0.210 3.298 -1.465
H20 -3.321 1.551 -0.635
H21 -2.524 1.321 -2.191
H22 -2.843 -0.068 -1.154
H23 -1.276 -0.404 1.519
H24 -1.733 1.232 1.988
H25 -0.026 0.765 1.947

C#CC/C(O)=C/C(F)(F)F

atom x y z
C1 2.087 1.735 -1.534
C2 1.040 1.141 -1.573
C3 -0.226 0.424 -1.628
C4 -0.633 -0.247 -0.347
O5 -1.817 -0.869 -0.529
C6 0.098 -0.208 0.773
C7 -0.236 -0.844 2.066
F8 -1.416 -1.510 2.044
F9 -0.329 0.052 3.056
F10 0.690 -1.732 2.445
H11 3.009 2.261 -1.505
H12 -1.030 1.106 -1.913
H13 -0.187 -0.342 -2.403
H14 -2.083 -1.300 0.289
H15 1.030 0.333 0.761

[SiH3][C@@H](Br)CCc1cccs1

atom x y z
Si1 -1.144 -0.577 -3.007
C2 -0.932 0.002 -1.233
Br3 -2.285 1.402 -0.942
C4 -1.074 -1.103 -0.198
C5 -0.850 -0.645 1.247
C6 0.485 -0.004 1.453
C7 0.770 1.330 1.558
C8 2.163 1.596 1.681
C9 2.914 0.457 1.659
S10 1.932 -0.937 1.494
H11 -2.483 -1.175 -3.156
H12 -0.115 -1.600 -3.288
H13 -0.984 0.559 -3.930
H14 0.016 0.524 -1.099
H15 -0.334 -1.870 -0.447
H16 -2.060 -1.565 -0.284
H17 -0.967 -1.505 1.909
H18 -1.620 0.078 1.520
H19 0.003 2.090 1.542
H20 2.586 2.584 1.781
H21 3.983 0.361 1.741

CC(=O)NC/C=C\c1ccc(C)cc1

atom x y z
C1 -4.598 -1.186 2.439
C2 -3.126 -0.888 2.587
O3 -2.614 -0.682 3.673
N4 -2.404 -0.880 1.435
C5 -0.997 -0.520 1.433
C6 -0.817 0.969 1.394
C7 0.011 1.657 0.598
C8 0.978 1.105 -0.365
C9 1.759 -0.021 -0.089
C10 2.657 -0.513 -1.028
C11 2.813 0.103 -2.269
C12 3.767 -0.452 -3.288
C13 2.054 1.242 -2.534
C14 1.158 1.740 -1.597
H15 -5.161 -0.333 2.812
H16 -4.894 -1.395 1.414
H17 -4.839 -2.042 3.065
H18 -2.891 -0.931 0.559
H19 -0.523 -0.997 0.579
H20 -0.567 -0.934 2.346
H21 -1.464 1.519 2.067
H22 -0.039 2.740 0.640
H23 1.689 -0.496 0.880
H24 3.255 -1.382 -0.787
H25 3.949 0.265 -4.087
H26 4.723 -0.706 -2.833
H27 3.367 -1.360 -3.739
H28 2.169 1.748 -3.484
H29 0.583 2.628 -1.823

N#Cc1ccc(C(=C=O)C[C@@H]2CO2)cc1

atom x y z
N1 3.225 1.580 4.254
C2 2.669 1.276 3.283
C3 1.984 0.898 2.083
C4 2.629 0.109 1.126
C5 1.966 -0.255 -0.030
C6 0.642 0.151 -0.266
C7 -0.071 -0.235 -1.487
C8 0.461 -1.152 -2.282
O9 0.936 -1.942 -2.983
C10 -1.425 0.314 -1.860
C11 -2.591 -0.432 -1.257
C12 -2.449 -1.390 -0.163
O13 -2.615 -1.834 -1.515
C14 0.010 0.939 0.702
C15 0.672 1.311 1.862
H16 3.648 -0.208 1.292
H17 2.486 -0.857 -0.765
H18 -1.473 1.365 -1.567
H19 -1.549 0.296 -2.945
H20 -3.554 0.049 -1.386
H21 -1.468 -1.575 0.255
H22 -3.294 -1.584 0.486
H23 -1.013 1.256 0.560
H24 0.171 1.918 2.603

N#CCC(=O)OC(=O)Cc1ccc(Cl)cc1

atom x y z
N1 -1.299 2.875 -0.207
C2 -0.217 3.189 0.052
C3 1.154 3.523 0.423
C4 1.632 2.796 1.672
O5 2.406 3.271 2.438
O6 1.050 1.575 1.938
C7 0.871 0.683 0.898
O8 1.496 0.760 -0.117
C9 -0.168 -0.336 1.274
C10 -0.485 -1.281 0.154
C11 -1.305 -0.866 -0.895
C12 -1.594 -1.721 -1.949
C13 -1.055 -3.001 -1.949
Cl14 -1.414 -4.074 -3.259
C15 -0.235 -3.436 -0.918
C16 0.045 -2.567 0.131
H17 1.819 3.262 -0.399
H18 1.244 4.588 0.622
H19 -1.050 0.223 1.588
H20 0.197 -0.862 2.158
H21 -1.717 0.136 -0.890
H22 -2.231 -1.404 -2.762
H23 0.173 -4.434 -0.937
H24 0.684 -2.900 0.938